Relaxed molecules, calculated positions (Å). Atoms in the order of the SMILES, hydrogens last

CS[C@H]1CCC=C[C@@H]1C(=O)O

Bonds of each atom but hydrogen, with their lengths:
C1: S2 1.80, H12 1.09, H13 1.09, H14 1.08
S2: C1 1.80, C3 1.82
C3: S2 1.82, C4 1.52, C8 1.52, H15 1.10
C4: C3 1.52, C5 1.52, H16 1.08, H17 1.09
C5: C4 1.52, C6 1.50, H18 1.09, H19 1.10
C6: C5 1.50, C7 1.33, H20 1.08
C7: C6 1.33, C8 1.51, H21 1.09
C8: C3 1.52, C7 1.51, C9 1.51, H22 1.09
C9: C8 1.51, O10 1.21, O11 1.35
O10: C9 1.21
O11: C9 1.35, H23 0.96

Double bonds: C6=C7, C9=O10

Angles: C1–S2–C3 99°, S2–C3–C4 113°, S2–C3–C8 107°, C4–C3–C8 111°, C3–C4–C5 112°, C4–C5–C6 112°, C5–C6–C7 124°, C6–C7–C8 123°, C3–C8–C7 113°, C3–C8–C9 111°, C7–C8–C9 110°, C8–C9–O10 126°, C8–C9–O11 112°, O10–C9–O11 122°

atom x y z
C1 -2.80 -0.71 -1.44
S2 -1.06 -0.39 -1.78
C3 -0.58 0.35 -0.19
C4 -0.55 -0.65 0.96
C5 0.45 -1.77 0.71
C6 1.76 -1.24 0.21
C7 1.92 -0.01 -0.27
C8 0.79 0.99 -0.38
C9 1.01 2.12 0.60
O10 0.26 2.44 1.49
O11 2.17 2.77 0.36
H12 -2.92 -1.46 -0.66
H13 -3.23 -1.10 -2.36
H14 -3.31 0.20 -1.16
H15 -1.31 1.14 0.03
H16 -0.28 -0.11 1.86
H17 -1.55 -1.06 1.13
H18 0.60 -2.35 1.62
H19 0.05 -2.47 -0.04
H20 2.61 -1.91 0.23
H21 2.90 0.32 -0.60
H22 0.85 1.45 -1.37
H23 2.23 3.46 1.02

[N-]=[N+]=NCB(O)O

Bonds of each atom but hydrogen, with their lengths:
N1: N2 1.14
N2: N1 1.14, N3 1.24
N3: N2 1.24, C4 1.48
C4: N3 1.48, B5 1.58, H8 1.09, H9 1.09
B5: C4 1.58, O6 1.36, O7 1.35
O6: B5 1.36, H10 0.96
O7: B5 1.35, H11 0.97

Double bonds: N1=N2, N2=N3

Angles: N1–N2–N3 174°, N2–N3–C4 114°, N3–C4–B5 108°, C4–B5–O6 118°, C4–B5–O7 122°, O6–B5–O7 120°

atom x y z
N1 -1.38 -2.86 1.60
N2 -0.98 -1.85 1.27
N3 -0.57 -0.71 1.03
C4 -0.06 -0.52 -0.35
B5 0.45 0.97 -0.48
O6 0.96 1.37 -1.67
O7 0.40 1.83 0.56
H8 0.75 -1.22 -0.56
H9 -0.85 -0.71 -1.08
H10 1.25 2.29 -1.65
H11 0.01 1.41 1.34

OC[C@H](Br)CC[C@@H]1CO1

Bonds of each atom but hydrogen, with their lengths:
O1: C2 1.41, H10 0.97
C2: O1 1.41, C3 1.51, H11 1.09, H12 1.10
C3: C2 1.51, Br4 1.97, C5 1.52, H13 1.09
Br4: C3 1.97
C5: C3 1.52, C6 1.53, H14 1.09, H15 1.09
C6: C5 1.53, C7 1.49, H16 1.10, H17 1.09
C7: C6 1.49, C8 1.46, O9 1.43, H18 1.08
C8: C7 1.46, O9 1.42, H19 1.09, H20 1.08
O9: C7 1.43, C8 1.42

Angles: O1–C2–C3 113°, C2–C3–Br4 108°, C2–C3–C5 115°, Br4–C3–C5 107°, C3–C5–C6 113°, C5–C6–C7 113°, C6–C7–C8 122°, C6–C7–O9 117°, C8–C7–O9 59°, C7–C8–O9 60°, C7–O9–C8 61°

atom x y z
O1 2.21 -1.33 -1.03
C2 1.92 -0.38 -0.03
C3 0.81 -0.81 0.90
Br4 1.46 -2.34 1.96
C5 -0.47 -1.25 0.20
C6 -1.10 -0.14 -0.65
C7 -1.46 1.07 0.14
C8 -1.41 2.41 -0.43
O9 -0.39 1.97 0.46
H10 2.51 -2.13 -0.58
H11 1.60 0.52 -0.55
H12 2.81 -0.13 0.56
H13 0.62 -0.03 1.63
H14 -1.19 -1.58 0.95
H15 -0.25 -2.11 -0.43
H16 -0.42 0.15 -1.46
H17 -2.00 -0.54 -1.12
H18 -2.14 0.91 0.97
H19 -1.09 2.53 -1.46
H20 -2.04 3.20 -0.04

CC(=O)NC[C@H](F)C=O

Bonds of each atom but hydrogen, with their lengths:
C1: C2 1.51, H10 1.08, H11 1.09, H12 1.08
C2: C1 1.51, O3 1.22, N4 1.36
O3: C2 1.22
N4: C2 1.36, C5 1.45, H13 1.00
C5: N4 1.45, C6 1.52, H14 1.08, H15 1.09
C6: C5 1.52, F7 1.39, C8 1.51, H16 1.09
F7: C6 1.39
C8: C6 1.51, O9 1.20, H17 1.10
O9: C8 1.20

Double bonds: C2=O3, C8=O9

Angles: C1–C2–O3 122°, C1–C2–N4 115°, O3–C2–N4 122°, C2–N4–C5 120°, N4–C5–C6 111°, C5–C6–F7 110°, C5–C6–C8 113°, F7–C6–C8 106°, C6–C8–O9 124°

atom x y z
C1 -0.38 2.02 -1.79
C2 -0.66 0.64 -1.24
O3 -0.94 -0.30 -1.96
N4 -0.60 0.53 0.11
C5 -0.78 -0.76 0.74
C6 0.52 -1.55 0.74
F7 0.28 -2.85 1.16
C8 1.56 -0.98 1.68
O9 1.59 0.17 2.03
H10 -1.32 2.44 -2.13
H11 0.05 2.69 -1.05
H12 0.28 1.93 -2.64
H13 -0.16 1.25 0.65
H14 -1.52 -1.32 0.18
H15 -1.13 -0.62 1.76
H16 0.91 -1.59 -0.28
H17 2.31 -1.71 2.03

NC[C@H](CO)C(F)F

Bonds of each atom but hydrogen, with their lengths:
N1: C2 1.47, H9 1.02, H10 1.01
C2: N1 1.47, C3 1.53, H11 1.09, H12 1.09
C3: C2 1.53, C4 1.53, C6 1.51, H13 1.09
C4: C3 1.53, O5 1.41, H14 1.10, H15 1.10
O5: C4 1.41, H16 0.97
C6: C3 1.51, F7 1.36, F8 1.37, H17 1.09
F7: C6 1.36
F8: C6 1.37

Angles: N1–C2–C3 112°, C2–C3–C4 113°, C2–C3–C6 112°, C4–C3–C6 111°, C3–C4–O5 114°, C3–C6–F7 112°, C3–C6–F8 109°, F7–C6–F8 105°

atom x y z
N1 -0.01 0.12 1.81
C2 -1.02 0.15 0.74
C3 -0.41 -0.09 -0.64
C4 0.48 -1.33 -0.69
O5 1.70 -1.18 0.00
C6 0.31 1.13 -1.17
F7 1.05 1.75 -0.21
F8 -0.61 2.06 -1.58
H9 -0.47 -0.01 2.71
H10 0.48 1.00 1.85
H11 -1.60 1.07 0.72
H12 -1.72 -0.67 0.93
H13 -1.23 -0.26 -1.34
H14 -0.10 -2.18 -0.30
H15 0.74 -1.56 -1.73
H16 1.45 -0.90 0.89
H17 0.97 0.92 -2.01

C=C[C@H](OC(F)(F)F)S/C=C\COC

Bonds of each atom but hydrogen, with their lengths:
C1: C2 1.33, H15 1.08, H16 1.07
C2: C1 1.33, C3 1.50, H17 1.08
C3: C2 1.50, O4 1.43, S9 1.81, H18 1.09
O4: C3 1.43, C5 1.35
C5: O4 1.35, F6 1.32, F7 1.33, F8 1.33
F6: C5 1.32
F7: C5 1.33
F8: C5 1.33
S9: C3 1.81, C10 1.75
C10: S9 1.75, C11 1.34, H19 1.08
C11: C10 1.34, C12 1.49, H20 1.09
C12: C11 1.49, O13 1.41, H21 1.10, H22 1.09
O13: C12 1.41, C14 1.41
C14: O13 1.41, H23 1.10, H24 1.09, H25 1.09

Double bonds: C1=C2, C10=C11

Angles: C1–C2–C3 125°, C2–C3–O4 109°, C2–C3–S9 112°, O4–C3–S9 112°, C3–O4–C5 116°, O4–C5–F6 108°, O4–C5–F7 112°, O4–C5–F8 113°, F6–C5–F7 109°, F6–C5–F8 108°, F7–C5–F8 107°, C3–S9–C10 99°, S9–C10–C11 124°, C10–C11–C12 126°, C11–C12–O13 112°, C12–O13–C14 112°

atom x y z
C1 -0.27 -0.20 -2.74
C2 -0.03 0.69 -1.78
C3 1.27 0.82 -1.04
O4 2.18 -0.16 -1.54
C5 3.45 0.26 -1.72
F6 4.16 -0.76 -2.15
F7 3.52 1.24 -2.62
F8 4.01 0.72 -0.60
S9 1.04 0.67 0.75
C10 0.26 -0.90 0.80
C11 -0.64 -1.26 1.73
C12 -1.20 -0.38 2.80
O13 -2.61 -0.41 2.82
C14 -3.17 0.26 1.71
H15 -1.24 -0.23 -3.21
H16 0.48 -0.90 -3.06
H17 -0.79 1.38 -1.45
H18 1.68 1.82 -1.18
H19 0.61 -1.61 0.07
H20 -1.01 -2.28 1.71
H21 -0.84 0.65 2.67
H22 -0.88 -0.73 3.78
H23 -2.85 -0.19 0.76
H24 -4.25 0.19 1.80
H25 -2.88 1.31 1.70

CP(C)[C@H]1C[C@H]1/C=C\S

Bonds of each atom but hydrogen, with their lengths:
C1: P2 1.83, H10 1.09, H11 1.08, H12 1.09
P2: C1 1.83, C3 1.84, C4 1.82
C3: P2 1.84, H13 1.09, H14 1.09, H15 1.10
C4: P2 1.82, C5 1.50, C6 1.52, H16 1.09
C5: C4 1.50, C6 1.49, H17 1.08, H18 1.09
C6: C4 1.52, C5 1.49, C7 1.48, H19 1.08
C7: C6 1.48, C8 1.34, H20 1.08
C8: C7 1.34, S9 1.76, H21 1.07
S9: C8 1.76, H22 1.33

Double bond: C7=C8

Angles: C1–P2–C3 100°, C1–P2–C4 99°, C3–P2–C4 99°, P2–C4–C5 120°, P2–C4–C6 119°, C5–C4–C6 59°, C4–C5–C6 61°, C4–C6–C5 60°, C4–C6–C7 121°, C5–C6–C7 121°, C6–C7–C8 124°, C7–C8–S9 122°

atom x y z
C1 1.51 1.41 -0.26
P2 -0.32 1.43 -0.24
C3 -0.60 2.81 0.94
C4 -0.61 0.03 0.88
C5 -1.90 -0.73 0.81
C6 -0.65 -1.37 0.30
C7 -0.45 -1.59 -1.15
C8 0.62 -2.19 -1.68
S9 1.97 -2.73 -0.69
H10 1.93 1.41 0.75
H11 1.89 2.27 -0.80
H12 1.85 0.51 -0.77
H13 -0.31 3.75 0.47
H14 -1.66 2.87 1.19
H15 -0.02 2.68 1.86
H16 -0.15 0.11 1.86
H17 -2.33 -1.10 1.73
H18 -2.62 -0.41 0.06
H19 -0.20 -2.13 0.93
H20 -1.21 -1.22 -1.83
H21 0.72 -2.33 -2.74
H22 2.56 -3.47 -1.63

FC(F)(F)O[C@H]1O[C@H]1c1ccccc1

Bonds of each atom but hydrogen, with their lengths:
F1: C2 1.32
C2: F1 1.32, F3 1.34, F4 1.32, O5 1.35
F3: C2 1.34
F4: C2 1.32
O5: C2 1.35, C6 1.40
C6: O5 1.40, O7 1.39, C8 1.46, H15 1.08
O7: C6 1.39, C8 1.45
C8: C6 1.46, O7 1.45, C9 1.48, H16 1.09
C9: C8 1.48, C10 1.39, C14 1.40
C10: C9 1.39, C11 1.38, H17 1.08
C11: C10 1.38, C12 1.39, H18 1.08
C12: C11 1.39, C13 1.39, H19 1.08
C13: C12 1.39, C14 1.39, H20 1.07
C14: C9 1.40, C13 1.39, H21 1.08

Aromatic bonds: C9:C10, C9:C14, C10:C11, C11:C12, C12:C13, C13:C14

Angles: F1–C2–F3 107°, F1–C2–F4 109°, F1–C2–O5 113°, F3–C2–F4 109°, F3–C2–O5 112°, F4–C2–O5 108°, C2–O5–C6 115°, O5–C6–O7 117°, O5–C6–C8 116°, O7–C6–C8 61°, C6–O7–C8 62°, C6–C8–O7 57°, C6–C8–C9 123°, O7–C8–C9 118°, C8–C9–C10 122°, C8–C9–C14 118°, C10–C9–C14 120°, C9–C10–C11 120°, C10–C11–C12 121°, C11–C12–C13 120°, C12–C13–C14 120°, C9–C14–C13 120°

atom x y z
F1 0.32 -3.67 1.11
C2 1.36 -2.91 0.82
F3 2.16 -3.62 0.01
F4 2.02 -2.64 1.93
O5 1.00 -1.73 0.26
C6 0.24 -1.85 -0.91
O7 -1.14 -1.82 -0.76
C8 -0.49 -0.66 -1.33
C9 -0.50 0.60 -0.55
C10 -0.85 0.63 0.80
C11 -0.84 1.83 1.49
C12 -0.48 3.01 0.85
C13 -0.13 2.99 -0.50
C14 -0.15 1.79 -1.20
H15 0.64 -2.57 -1.61
H16 -0.67 -0.55 -2.40
H17 -1.14 -0.29 1.29
H18 -1.11 1.85 2.54
H19 -0.47 3.94 1.40
H20 0.14 3.90 -1.00
H21 0.11 1.77 -2.25